## Conformers (computed, gas phase, atoms numbered as in the SMILES, hydrogens last, ±0.004 eV)

### C#CC(N)(N)[C@H]1C[C@H]([Si](C)(C)CC)OC[C@H]1[P@](C)CNO

conformer: shape, energy above the lowest (eV)
1: C2-C3-N4-H23 -175°; C2-C3-N5-H25 53°; C2-C3-C6-C7 -49°; C7-C8-Si9-C10 77°; C8-Si9-C12-C13 -53°; C3 on C6 equatorial; Si9 on C8 axial; P17 on C16 axial, 0.000
2: C2-C3-N4-H23 61°; C2-C3-N5-H25 -163°; C2-C3-C6-C7 -48°; C7-C8-Si9-C10 -55°; C8-Si9-C12-C13 73°, 0.033
3: C2-C3-N4-H23 56°; C2-C3-N5-H25 -49°; C2-C3-C6-C7 73°; C7-C8-Si9-C10 71°; C8-Si9-C12-C13 77°; C3 on C6 equatorial; Si9 on C8 axial; P17 on C16 axial, 0.051
4: C2-C3-N4-H23 -49°; C2-C3-N5-H25 -61°; C2-C3-C6-C7 180°; C7-C8-Si9-C10 179°; C8-Si9-C12-C13 -72°, 0.096

### C#CC(N)(N)[C@H]1C[C@H]([Si](C)(C)CC)OC[C@@H]1[P@@](C)CNO

1: C2-C3-N4-H23 -37°; C2-C3-N5-H25 79°; C2-C3-C6-C7 66°; C7-C8-Si9-C10 68°; C8-Si9-C12-C13 -71°; hydrogen bond O21-H···N4 1.94 Å, 0.000
2: C2-C3-N4-H23 -154°; C2-C3-N5-H25 60°; C2-C3-C6-C7 55°; C7-C8-Si9-C10 53°; C8-Si9-C12-C13 177°, 0.049
3: C2-C3-N4-H23 -161°; C2-C3-N5-H25 -61°; C2-C3-C6-C7 60°; C7-C8-Si9-C10 170°; C8-Si9-C12-C13 69°; hydrogen bond N4-H···O14 2.20 Å; hydrogen bond O21-H···N5 2.11 Å, 0.099
4: C2-C3-N4-H23 177°; C2-C3-N5-H25 -65°; C2-C3-C6-C7 -73°; C7-C8-Si9-C10 161°; C8-Si9-C12-C13 55°; C3 on C6 axial; Si9 on C8 equatorial; P17 on C16 axial, 0.149
5: C2-C3-N4-H23 165°; C2-C3-N5-H25 -72°; C2-C3-C6-C7 156°; C7-C8-Si9-C10 -68°; C8-Si9-C12-C13 56°; hydrogen bond N5-H···O14 2.04 Å, 0.184

### C#C[C@](N)(O)CO[C@H](Cl)c1n[nH]nc1/N=N/c1nnns1

1: C2-C3-N4-H23 38°; C2-C3-O5-H25 80°; C2-C3-C6-O7 -174°; C3-C6-O7-C8 -172°; C6-O7-C8-Cl9 -85°, 0.000
2: C2-C3-N4-H23 37°; C2-C3-O5-H25 80°; C2-C3-C6-O7 -172°; C3-C6-O7-C8 -96°; C6-O7-C8-Cl9 -80°, 0.136
3: C2-C3-N4-H23 35°; C2-C3-O5-H25 84°; C2-C3-C6-O7 -172°; C3-C6-O7-C8 -177°; C6-O7-C8-Cl9 -67°, 0.220
4: C2-C3-N4-H23 -169°; C2-C3-O5-H25 -72°; C2-C3-C6-O7 68°; C3-C6-O7-C8 -108°; C6-O7-C8-Cl9 -74°; hydrogen bond O5-H···O7 2.25 Å, 0.285

### C#C[C@](N)(O)CO[C@@H](Cl)c1n[nH]nc1/N=N/c1nnns1

1: C2-C3-N4-H23 -167°; C2-C3-O5-H25 -63°; C2-C3-C6-O7 66°; C3-C6-O7-C8 170°; C6-O7-C8-Cl9 65°, 0.000
2: C2-C3-N4-H23 -168°; C2-C3-O5-H25 -36°; C2-C3-C6-O7 71°; C3-C6-O7-C8 -155°; C6-O7-C8-Cl9 71°; hydrogen bond O5-H···N18 2.13 Å, 0.040
3: C2-C3-N4-H23 -59°; C2-C3-O5-H25 178°; C2-C3-C6-O7 -67°; C3-C6-O7-C8 -131°; C6-O7-C8-Cl9 -51°; hydrogen bond O5-H···N18 2.05 Å, 0.061
4: C2-C3-N4-H23 -61°; C2-C3-O5-H25 -104°; C2-C3-C6-O7 -178°; C3-C6-O7-C8 -146°; C6-O7-C8-Cl9 -53°; hydrogen bond O5-H···N11 2.02 Å, 0.190
5: C2-C3-N4-H23 -46°; C2-C3-O5-H25 172°; C2-C3-C6-O7 177°; C3-C6-O7-C8 -166°; C6-O7-C8-Cl9 170°, 0.223

### C#C[C@](N)(S)C(=O)Nc1ccccc1[Si](C)(C)C

1: C2-C3-N4-H20 -71°; C2-C3-S5-H22 -172°; C2-C3-C6-O7 -164°; C3-C6-N8-C9 178°; C6-N8-C9-C10 38°, 0.000
2: C2-C3-N4-H20 -161°; C2-C3-S5-H22 -83°; C2-C3-C6-O7 82°; C3-C6-N8-C9 173°; C6-N8-C9-C10 27°; hydrogen bond N8-H···N4 2.08 Å, 0.032
3: C2-C3-N4-H20 -68°; C2-C3-S5-H22 -54°; C2-C3-C6-O7 37°; C3-C6-N8-C9 -174°; C6-N8-C9-C10 -26°; hydrogen bond N8-H···N4 2.10 Å, 0.094
4: C2-C3-N4-H20 49°; C2-C3-S5-H22 -172°; C2-C3-C6-O7 -163°; C3-C6-N8-C9 176°; C6-N8-C9-C10 -26°, 0.112
5: C2-C3-N4-H20 41°; C2-C3-S5-H22 32°; C2-C3-C6-O7 27°; C3-C6-N8-C9 -174°; C6-N8-C9-C10 -6°; hydrogen bond N8-H···N4 2.08 Å, 0.160

### C#C[C@](N)(SC)c1ccco1

1: C2-C3-N4-H13 179°; C2-C3-S5-C6 -59°; C2-C3-C7-C8 13°, 0.000
2: C2-C3-N4-H13 -59°; C2-C3-S5-C6 -175°; C2-C3-C7-C8 -140°, 0.017
3: C2-C3-N4-H13 -46°; C2-C3-S5-C6 178°; C2-C3-C7-C8 93°, 0.051
4: C2-C3-N4-H13 53°; C2-C3-S5-C6 -71°; C2-C3-C7-C8 6°, 0.051
5: C2-C3-N4-H13 172°; C2-C3-S5-C6 -178°; C2-C3-C7-C8 19°, 0.083